## Torsional energies, computed (isolated molecules, the rest relaxed at each angle, atoms numbered as in the SMILES, hydrogens last, ±0.1 kcal/mol)

### CN(C)[C@@H]1CCOC1=O

{"c1_n2_c4_c5_angle_degrees": 0, "relative_energy_kcal_per_mol": 5.9}
{"c1_n2_c4_c5_angle_degrees": 60, "relative_energy_kcal_per_mol": 1.1}
{"c1_n2_c4_c5_angle_degrees": 120, "relative_energy_kcal_per_mol": 9.0}
{"c1_n2_c4_c5_angle_degrees": 180, "relative_energy_kcal_per_mol": 1.1}
{"c1_n2_c4_c5_angle_degrees": 240, "relative_energy_kcal_per_mol": 3.9}
{"c1_n2_c4_c5_angle_degrees": 300, "relative_energy_kcal_per_mol": 0.5}

### COc1ccc(/C=[N+](/C)[O-])cc1

{"c5_c6_c7_n8_angle_degrees": 0, "relative_energy_kcal_per_mol": 1.6}
{"c5_c6_c7_n8_angle_degrees": 60, "relative_energy_kcal_per_mol": 4.9}
{"c5_c6_c7_n8_angle_degrees": 120, "relative_energy_kcal_per_mol": 5.0}
{"c5_c6_c7_n8_angle_degrees": 180, "relative_energy_kcal_per_mol": 1.3}
{"c5_c6_c7_n8_angle_degrees": 240, "relative_energy_kcal_per_mol": 5.0}
{"c5_c6_c7_n8_angle_degrees": 300, "relative_energy_kcal_per_mol": 4.9}